Geometry, calculated (isolated molecules, Å, at the energy minimum)

Clc1ccc2c(Cl)c[nH]c2c1, C8H5Cl2N:

Rotational constants (GHz): 2.288, 0.440, 0.369

16
Clc1ccc2c(Cl)c[nH]c2c1
C -0.186 -2.458 -0.040
C 0.831 1.976 -0.256
N 0.891 -1.705 -0.456
H -0.833 3.099 0.504
C -1.215 0.988 0.563
C -0.680 -0.272 0.275
C 1.394 0.750 -0.552
Cl -2.689 -2.067 1.024
H 2.385 0.682 -0.975
C -1.158 -1.612 0.410
H 1.742 -2.078 -0.829
C 0.615 -0.374 -0.275
H -2.205 1.080 0.987
H -0.181 -3.531 -0.095
C -0.455 2.110 0.295
Cl 1.743 3.413 -0.581

Clc1ccc2cc[nH]c2c1, C8H6ClN:

Rotational constants (GHz): 3.364, 0.723, 0.595

16
Clc1ccc2cc[nH]c2c1
C 1.675 -0.356 1.345
N -1.478 0.769 -1.040
H -2.569 -0.473 -2.390
H -0.904 -2.415 -1.566
Cl 2.102 2.053 2.493
C -0.423 0.577 -0.184
C -0.038 -0.778 -0.284
C -1.767 -0.419 -1.675
H -0.081 2.517 0.741
C -0.911 -1.390 -1.242
C 1.029 -1.237 0.498
H 1.348 -2.268 0.446
H 2.500 -0.681 1.960
C 1.262 0.984 1.415
C 0.216 1.482 0.664
H -1.962 1.634 -1.182

FC(F)(F)c1c[nH]c2cc(C3CC3)ccc12, C12H10F3N:

Rotational constants (GHz): 1.347, 0.268, 0.237

26
FC(F)(F)c1c[nH]c2cc(C3CC3)ccc12
H 0.139 1.343 2.144
C -2.995 1.488 -0.556
C 2.259 -0.247 1.727
H -2.358 2.311 1.279
C -3.001 0.091 -2.663
F -3.190 -1.238 -2.661
H -0.210 -1.270 -2.099
C 3.629 -0.480 1.141
F -2.209 0.351 -3.715
H 3.693 -0.560 0.066
C -2.421 0.574 -1.393
H 2.231 0.372 2.614
C -1.169 0.182 -0.814
N -2.169 1.689 0.518
C -1.045 0.903 0.386
H 4.464 0.013 1.613
H 1.742 -1.509 -0.638
C 1.071 -0.098 0.851
H 2.541 -2.406 1.316
C -0.145 -0.700 -1.183
C 2.942 -1.582 1.887
H -3.932 2.007 -0.649
C 0.951 -0.828 -0.354
H 3.308 -1.842 2.868
C 0.062 0.776 1.225
F -4.188 0.658 -2.912

FC(F)(F)c1ccc2c(C(F)(F)F)c[nH]c2c1, C10H5F6N:

Rotational constants (GHz): 1.232, 0.218, 0.198

22
FC(F)(F)c1ccc2c(C(F)(F)F)c[nH]c2c1
C -1.094 -0.713 1.597
C 0.595 0.255 -0.375
C 0.182 0.632 -2.563
C 0.238 -0.381 1.902
F -2.973 -1.977 2.243
N -0.965 0.156 -1.991
H -2.633 -0.838 0.100
H 0.594 -0.515 2.912
C -1.998 -1.180 2.698
C 2.544 1.177 -1.833
C 1.160 0.708 -1.611
C -1.609 -0.572 0.321
H 2.114 0.345 1.163
F 2.839 2.250 -1.084
F 3.450 0.239 -1.516
F -1.335 -1.859 3.639
C -0.745 -0.083 -0.654
H 0.226 0.886 -3.607
F 2.750 1.514 -3.111
H -1.830 0.007 -2.475
C 1.089 0.100 0.927
F -2.600 -0.151 3.315

FC(F)(F)c1ccc2c(C3CC3)c[nH]c2c1, C12H10F3N:

Rotational constants (GHz): 1.452, 0.255, 0.230

26
FC(F)(F)c1ccc2c(C3CC3)c[nH]c2c1
F -1.539 4.663 0.556
C -0.474 -2.595 0.256
H -0.349 -2.638 -1.955
F 0.594 4.891 0.348
H 1.188 -3.890 -0.439
C 1.692 -1.308 0.680
C 0.137 -3.891 -0.192
H 2.391 -2.101 0.884
C -0.466 4.213 -0.109
C -0.088 -0.029 0.211
H 1.791 2.840 0.509
C -0.302 2.732 0.033
C -1.329 0.542 -0.103
H -1.273 -2.678 0.982
C -1.428 1.916 -0.190
C 1.023 0.813 0.424
F -0.636 4.576 -1.391
C 0.359 -1.383 0.379
H -2.374 2.380 -0.428
C 0.937 2.201 0.340
H -2.194 -0.083 -0.274
C -0.790 -3.147 -1.111
N 2.098 0.008 0.706
H 3.029 0.324 0.900
H -0.222 -4.801 0.264
H -1.775 -3.554 -1.278

Fc1c[nH]c2cc(C(F)(F)F)ccc12, C9H5F4N:

Rotational constants (GHz): 1.822, 0.368, 0.324

19
Fc1c[nH]c2cc(C(F)(F)F)ccc12
C 0.171 0.528 -0.848
C -1.530 -0.614 0.470
C -1.170 0.125 -0.667
C -0.551 -0.926 1.387
H -1.166 1.789 -3.545
C -0.998 1.287 -2.610
F 1.868 -2.216 2.388
N 0.251 1.226 -2.025
C 0.782 -0.513 1.187
C 1.792 -0.887 2.227
H -2.552 -0.929 0.619
C -1.869 0.624 -1.799
H -0.798 -1.494 2.273
C 1.166 0.214 0.078
F 3.022 -0.457 1.924
H 1.083 1.634 -2.403
F 1.481 -0.377 3.428
F -3.173 0.463 -2.025
H 2.192 0.522 -0.060